# Calculated conformers (gas phase, atoms numbered as in the SMILES, hydrogens last, machine-learned potential, ±0.004 eV)

## C=C[C@H](OC(C)=N)C(=O)O

conformer: shape | energy above the lowest (eV)
1: C1-C2-C3-O4 3°; C2-C3-O4-C5 170°; C3-O4-C5-C6 176°; C2-C3-C8-O9 104°; C3-C8-O10-H19 178° | 0.000
2: C1-C2-C3-O4 -130°; C2-C3-O4-C5 175°; C3-O4-C5-C6 177°; C2-C3-C8-O9 90°; C3-C8-O10-H19 177° | 0.008
3: C1-C2-C3-O4 1°; C2-C3-O4-C5 170°; C3-O4-C5-C6 179°; C2-C3-C8-O9 -75°; C3-C8-O10-H19 -178° | 0.027
4: C1-C2-C3-O4 -131°; C2-C3-O4-C5 175°; C3-O4-C5-C6 -180°; C2-C3-C8-O9 -87°; C3-C8-O10-H19 -178° | 0.047

## C=C[C@H](OC(C)=N)C(F)F

1: C1-C2-C3-O4 -128°; C2-C3-O4-C5 157°; C3-O4-C5-C6 -177°; C2-C3-C8-F9 -66° | 0.000
2: C1-C2-C3-O4 -5°; C2-C3-O4-C5 157°; C3-O4-C5-C6 -177°; C2-C3-C8-F9 -62° | 0.002
3: C1-C2-C3-O4 -115°; C2-C3-O4-C5 -67°; C3-O4-C5-C6 179°; C2-C3-C8-F9 -72° | 0.079
4: C1-C2-C3-O4 128°; C2-C3-O4-C5 152°; C3-O4-C5-C6 -178°; C2-C3-C8-F9 -64° | 0.083

## C=C[C@H](OC(C)=N)C1CC1

1: C1-C2-C3-O4 -2°; C2-C3-O4-C5 142°; C3-O4-C5-C6 -179°; C2-C3-C8-C9 -154° | 0.000
2: C1-C2-C3-O4 -125°; C2-C3-O4-C5 140°; C3-O4-C5-C6 -179°; C2-C3-C8-C9 -157° | 0.012
3: C1-C2-C3-O4 132°; C2-C3-O4-C5 140°; C3-O4-C5-C6 -180°; C2-C3-C8-C9 -157° | 0.014
4: C1-C2-C3-O4 -115°; C2-C3-O4-C5 87°; C3-O4-C5-C6 -175°; C2-C3-C8-C9 156° | 0.027
5: C1-C2-C3-O4 -2°; C2-C3-O4-C5 135°; C3-O4-C5-C6 -180°; C2-C3-C8-C9 82° | 0.059

## C=C[C@H](OC(C)=N)OC(C)=O

1: C1-C2-C3-O4 -133°; C2-C3-O4-C5 166°; C3-O4-C5-C6 180°; C2-C3-O8-C9 -99°; C3-O8-C9-C10 -173° | 0.000
2: C1-C2-C3-O4 -127°; C2-C3-O4-C5 164°; C3-O4-C5-C6 178°; C2-C3-O8-C9 -122°; C3-O8-C9-C10 178°; hydrogen bond N7-H···O11 2.22 Å | 0.072
3: C1-C2-C3-O4 -121°; C2-C3-O4-C5 94°; C3-O4-C5-C6 -180°; C2-C3-O8-C9 59°; C3-O8-C9-C10 180° | 0.141
4: C1-C2-C3-O4 -9°; C2-C3-O4-C5 95°; C3-O4-C5-C6 162°; C2-C3-O8-C9 -161°; C3-O8-C9-C10 -177° | 0.142
5: C1-C2-C3-O4 -118°; C2-C3-O4-C5 -60°; C3-O4-C5-C6 -179°; C2-C3-O8-C9 -94°; C3-O8-C9-C10 -179° | 0.174